Isomers (computed, isolated molecules, 298.15 K)

**C13H7N5 (±3 kJ/mol)**

isomer: enthalpy above the lowest of these (kJ/mol)
- C(#Cc1ccc2ncncc2n1)c1ccnnc1: 0
- C(#Cc1cncnn1)c1cc2ccncc2cn1: 19

**C12H13NO (±1 kJ/mol)**

- C=C(/C=C/c1ccc(C)cc1)C(N)=O: 0
- C=C(/C=C\c1ccc(C)cc1)C(N)=O: 8

**C14H15N5O2S2 (±1.4 kJ/mol)**

- NC(=O)[C@@H]1N[C@@H](Oc2ncnc3ccccc23)[C@@H]2SCS[C@@H]2N1: 0
- NC(=O)[C@@H]1N[C@@H]2SCS[C@@H]2[C@H](Oc2ncnc3ccccc23)N1: 13
- NC(=O)[C@@H]1N[C@@H](Oc2ncnc3ccccc23)[C@H]2SCS[C@@H]2N1: 13
- NC(=O)[C@@H]1N[C@@H]2SCS[C@H]2[C@H](Oc2ncnc3ccccc23)N1: 36